**Conformers of CC#CC[C@@](O)(C#N)P(C)C, computed (isolated molecules, atoms numbered as in the SMILES, hydrogens last, ±0.4 kJ/mol)**

conformer	shape	ΔE (kJ/mol)
1	C3-C4-C5-O6 -54°; C4-C5-O6-H17 49°; C4-C5-P9-C10 76°	0.00
2	C3-C4-C5-O6 58°; C4-C5-O6-H17 -54°; C4-C5-P9-C10 -168°	0.34
3	C3-C4-C5-O6 -176°; C4-C5-O6-H17 61°; C4-C5-P9-C10 177°	7.32
4	C3-C4-C5-O6 52°; C4-C5-O6-H17 -42°; C4-C5-P9-C10 85°	7.93
5	C3-C4-C5-O6 179°; C4-C5-O6-H17 172°; C4-C5-P9-C10 65°	9.72